Distorted molecules, calculated positions (Å) and forces (eV/Å, ±0.009). Atoms in the order of the SMILES, hydrogens last

# CP(C)[C@H]1C(=O)OC[C@@H]1[C@@H]1CO1

Energy above the relaxed shape: 1.821 eV

25
positions, forces
C 1.129 1.159 -2.097 -1.951 1.585 -0.464
P 1.803 0.626 -0.515 1.039 -1.364 -0.076
C 2.075 2.162 0.383 -0.175 2.148 -1.036
C 0.273 0.074 0.281 0.837 -3.436 4.894
C -0.892 0.886 0.107 -1.272 5.375 1.718
O -1.108 2.035 0.601 0.777 -3.285 -1.256
O -1.746 0.378 -0.727 -0.999 -2.800 -1.525
C -1.260 -1.026 -1.150 -1.426 0.555 2.586
C -0.244 -1.421 -0.072 3.323 3.446 -3.688
C -0.704 -2.212 1.002 -4.321 -2.577 2.596
C -1.462 -1.611 2.168 -0.177 -1.296 0.195
O -0.136 -2.214 2.276 0.112 0.974 0.292
H 0.259 1.924 -1.909 1.285 -1.464 -0.586
H 1.889 1.730 -2.605 0.382 0.163 -0.272
H 0.821 0.342 -2.796 0.192 0.626 0.815
H 2.927 2.753 -0.124 -1.406 -0.851 0.594
H 1.083 2.765 0.347 1.830 -0.722 0.535
H 2.456 1.928 1.383 -0.506 0.135 -0.092
H 0.491 -0.008 1.490 -0.177 0.549 -2.916
H -0.819 -0.849 -2.090 0.248 -0.298 -1.073
H -2.104 -1.745 -1.098 0.174 0.907 -0.614
H 0.606 -1.901 -0.606 -0.417 -0.041 0.420
H -1.182 -3.222 0.748 1.078 1.266 -0.064
H -1.586 -0.540 2.278 0.624 0.066 -0.011
H -2.254 -2.172 2.736 0.928 0.334 -0.969

# C#C/C=C/[C@H]1C[C@H]1F

Energy above the relaxed shape: 3.212 eV

15
positions, forces
C -2.957 2.180 -0.964 -13.697 9.986 -9.702
C -2.225 1.575 -0.405 6.516 -5.931 6.372
C -1.470 0.828 0.411 6.592 -3.191 -5.320
C -0.323 0.212 -0.197 -2.888 1.066 7.899
C 0.674 -0.460 0.680 1.500 -3.026 -2.466
C 1.208 -1.828 -0.045 2.455 2.672 -0.018
C 2.184 -0.574 0.248 -4.005 -1.266 1.589
F 2.514 0.326 -0.680 0.668 -0.128 -0.965
H -3.956 2.720 -1.524 3.914 -1.858 1.929
H -1.491 0.682 1.375 -1.009 -0.221 5.020
H -0.148 0.366 -1.144 1.068 0.538 -4.894
H 0.523 -0.700 1.711 -0.552 0.554 0.432
H 1.135 -1.886 -1.119 -0.759 0.088 -0.169
H 1.449 -2.803 0.390 -0.250 0.685 0.416
H 2.845 -0.632 1.095 0.448 0.032 -0.125

# CC(=O)COC(=O)OCCF

Energy above the relaxed shape: 0.530 eV

20
positions, forces
C -2.843 0.515 -2.491 -2.957 0.993 1.246
C -1.742 0.787 -1.504 -0.238 0.031 0.174
O -0.709 1.337 -1.794 0.015 0.016 -0.083
C -2.012 0.309 -0.086 0.010 -0.002 0.010
O -0.902 0.525 0.763 0.009 -0.016 -0.010
C 0.127 -0.288 0.506 0.018 0.023 0.014
O 0.112 -1.219 -0.254 -0.002 -0.005 -0.009
O 1.154 0.099 1.254 -0.024 -0.010 -0.004
C 2.336 -0.686 1.067 -0.005 -0.008 0.000
C 3.360 -0.198 2.046 -0.011 0.001 0.005
F 3.010 -0.573 3.330 0.002 0.003 0.003
H -4.002 0.887 -2.012 3.516 -1.136 -1.444
H -2.894 -0.557 -2.678 -0.184 0.020 0.074
H -2.637 1.035 -3.420 -0.167 0.087 0.041
H -2.831 0.886 0.338 0.005 0.001 -0.006
H -2.291 -0.745 -0.106 -0.009 0.001 -0.002
H 2.110 -1.738 1.233 0.003 0.005 0.001
H 2.697 -0.559 0.047 0.003 -0.001 -0.003
H 3.437 0.887 2.022 0.000 0.002 -0.006
H 4.327 -0.644 1.815 0.014 -0.006 0.000